## Geometry (calculated, gas phase, Å, at the energy minimum)

32
C10H15N5O2
C 0.521 -1.399 1.828
H -3.050 3.734 -0.215
C -0.756 -1.520 -2.138
C 1.882 1.455 -1.375
O -2.287 1.361 -1.070
N 0.340 -1.383 -1.168
H -1.415 -2.161 -0.146
C -0.708 -2.380 -0.935
N 0.245 -1.302 3.168
H -1.502 -0.735 -2.143
N 0.907 -3.282 2.790
H -2.651 2.843 1.249
C 0.326 -0.224 -0.373
H -1.519 4.058 0.631
N 0.475 -2.444 3.743
N -0.259 2.169 -0.521
H -0.395 -3.410 -1.021
C 0.421 1.070 -1.159
H 0.284 2.788 0.057
H -0.464 -1.925 -3.095
H 2.493 1.115 0.429
H 1.143 -4.226 3.038
H 0.356 0.711 1.493
C -2.234 3.289 0.348
H -0.038 0.908 -2.134
O 2.503 1.867 -0.171
C 0.395 -0.236 0.971
C -1.616 2.192 -0.478
C 0.957 -2.682 1.582
H 2.408 0.613 -1.831
H 1.935 2.310 -2.048
H 1.304 -3.174 0.694
SMILES: CC(=O)N[C@@H](CO)/C(=C/c1c[nH]nn1)N1CC1

24
C9H7N5O3
C 0.421 -2.840 1.761
C 1.371 -0.935 2.797
C 0.342 0.597 0.399
H 0.321 3.051 -0.486
N 0.209 -0.744 0.626
H 1.615 0.111 2.864
C -0.259 1.081 -0.852
C -0.948 0.493 -1.891
C 1.740 -1.840 3.791
H 2.287 -1.498 4.659
C -1.244 1.540 -2.786
N -0.150 2.421 -1.116
N 0.803 -3.642 2.739
O -2.341 0.292 -4.332
H -0.119 -3.322 0.953
O 0.910 1.371 1.151
O -2.131 2.428 -4.681
H -0.778 3.718 -2.696
H -1.219 -0.539 -2.025
C 0.676 -1.461 1.726
C -0.742 2.725 -2.289
H -0.286 -1.275 -0.070
N 1.475 -3.142 3.779
N -1.956 1.411 -4.022
SMILES: O=C(Nc1ccnnc1)c1cc([N+](=O)[O-])c[nH]1

17
C6H9ClO
H 1.867 1.052 1.857
H -1.868 -1.317 -2.136
H 0.317 -0.448 -2.661
C -0.514 -0.589 -0.692
C 1.007 1.639 1.580
O 0.904 -1.018 1.226
H -0.932 1.759 0.798
H 1.513 -0.682 -1.376
C -1.662 -1.139 -1.089
H -1.138 -0.697 1.337
Cl 1.177 3.334 1.873
C -0.264 -0.342 0.780
C 0.577 -0.189 -1.638
H 0.760 0.884 -1.582
C -0.097 1.122 1.059
H -2.428 -1.416 -0.377
H 0.782 -1.952 1.041
SMILES: C=C(C)[C@@H](O)/C=C/Cl